## Calculated binding of pairs of molecules (isolated molecules, best geometry found, against the relaxed molecules far apart, ±0.1 kcal/mol)

{"pair": "[SiH3]n1cccc1 with formaldehyde, C=O", "binding_energy_kcal_per_mol": 5.4, "closest_contact": "N···H 2.59 Å"}
{"pair": "N=C(N)CC=O with water, O", "binding_energy_kcal_per_mol": 9.1, "closest_contact": "N···H 1.90 Å"}